## Bond strengths of NC(=O)C(Nc1cccs1)C(=O)O (computed, gas phase, 298.15 K, some bonds left out, machine-learned potential, ±0.6 kcal/mol)

bond: radicals formed, bond dissociation enthalpy (kcal/mol)
- C-N: amino radical ([NH2]) + O=[C]C(Nc1cccs1)C(=O)O, 106.7
- C-C: N[C]=O + O=C(O)[CH]Nc1cccs1, 69.3
- C-N: NC(=O)[CH]C(=O)O + [NH]c1cccs1, 60.2
- C-N: [NH]C(C(N)=O)C(=O)O + [c]1cccs1, 102.2
- C-C: NC(=O)[CH]Nc1cccs1 + O=[C]O, 75.2
- C-O: NC(=O)C([C]=O)Nc1cccs1 + hydroxyl radical ([OH]), 113.7
- N-H: [NH]C(=O)C(Nc1cccs1)C(=O)O + hydrogen atom ([H]), 107.5
- C-H: NC(=O)[C](Nc1cccs1)C(=O)O + hydrogen atom ([H]), 79.4
- N-H: NC(=O)C([N]c1cccs1)C(=O)O + hydrogen atom ([H]), 80.7
- C-H: NC(=O)C(Nc1[c]ccs1)C(=O)O + hydrogen atom ([H]), 116.1
- C-H: NC(=O)C(Nc1c[c]cs1)C(=O)O + hydrogen atom ([H]), 115.3
- C-H: NC(=O)C(Nc1cc[c]s1)C(=O)O + hydrogen atom ([H]), 118.4